Computed conformers of COc1ccc([C@H]2C=CCC[C@H]2CN)cc1 (gas phase, atoms numbered as in the SMILES, hydrogens last, ±0.1 kcal/mol)

conformer: shape | energy above the lowest (kcal/mol)
1: C1-O2-C3-C4 -1°; C5-C6-C7-C8 -37°; C11-C12-C13-N14 -174°; C12-C13-N14-H32 68° | 0.00
2: C1-O2-C3-C4 179°; C5-C6-C7-C8 140°; C11-C12-C13-N14 -66°; C12-C13-N14-H32 172° | 0.80
3: C1-O2-C3-C4 180°; C5-C6-C7-C8 -50°; C11-C12-C13-N14 -174°; C12-C13-N14-H32 160° | 1.07
4: C1-O2-C3-C4 180°; C5-C6-C7-C8 -40°; C11-C12-C13-N14 -67°; C12-C13-N14-H32 -54° | 1.23
5: C1-O2-C3-C4 -1°; C5-C6-C7-C8 -40°; C11-C12-C13-N14 -68°; C12-C13-N14-H32 73° | 1.27